# Computed enthalpies of isomers (gas phase, 298.15 K)

## C8H12O3 (±0.009 eV)

isomer                         relative enthalpy (eV)
O=C[C@@H]1CC[C@@H](CC(=O)O)C1  0.008
O=C[C@@H]1CC[C@H](CC(=O)O)C1   0.000

## C4H6ClNO2 (±0.008 eV)

isomer                    relative enthalpy (eV)
CO[C@@H]1C(=O)N[C@@H]1Cl  0.057
CO[C@@H]1C(=O)N[C@H]1Cl   0.000

## C4H9NO3S (±0.008 eV)

isomer                    relative enthalpy (eV)
C[S@@](=O)C[C@@H](CO)N=O  0.014
C[S@@](=O)C[C@H](CO)N=O   0.000

## C6H10O3S (±0.02 eV)

isomer                       relative enthalpy (eV)
C=CO[C@@H](/C=C\O)[S@](C)=O  1.106
C=C/C=C\OCS(C)(=O)=O         0.813
COC(=O)CO/C=C/SC             0.000

## C12H18N4OS (±0.012 eV)

isomer                                    relative enthalpy (eV)
O=C(N[C@@H]1Cc2[nH]cnc2N1)[C@H]1CCCSCC1   0.003
O=C(N[C@@H]1Cc2[nH]cnc2N1)[C@@H]1CCCSCC1  0.000

## C18H29NO3S (±0.014 eV)

isomer                                                         relative enthalpy (eV)
COC(=O)[C@H]1CC[C@@H](NC(=O)[C@@H]2CC[C@H]3CCS[C@@H]3CC2)CC1   0.017
COC(=O)[C@H]1CC[C@H](NC(=O)[C@@H]2CC[C@@H]3CCS[C@@H]3CC2)CC1   0.012
COC(=O)[C@H]1CC[C@@H](NC(=O)[C@@H]2CC[C@@H]3CCS[C@@H]3CC2)CC1  0.000

## C7H12S2 (±0.018 eV)

isomer                relative enthalpy (eV)
C#C[C@@H](CCS)CSC     1.356
C#CCCSSCCC            1.050
CS/C=C(/SC)C1CC1      1.005
C=CCSSCC1CC1          0.879
C=C[C@@H](S)S/C=C/CC  0.797
C=CCSSCC(=C)C         0.426
C1CC([C@@H]2CSCS2)C1  0.261
CSC1=CCC[C@@H]1SC     0.000

## C8H11N3O3 (±0.01 eV)

isomer                                    relative enthalpy (eV)
CC(=O)O[C@@H]1CCC[C@@H]1C(=O)N=[N+]=[N-]  0.038
CC(=O)O[C@@H]1CCC[C@H]1C(=O)N=[N+]=[N-]   0.000